**Calculated conformers (isolated molecules, atoms numbered as in the SMILES, hydrogens last, from a machine-learned potential, ±0.4 kJ/mol)**

C=CCNC(=S)NB(O)O

conformer: shape, ΔE (kJ/mol)
- 1: C1-C2-C3-N4 120°; C2-C3-N4-C5 84°; C3-N4-C5-S6 5°; N4-C5-N7-B8 178°; C5-N7-B8-O9 1°, 0.00
- 2: C1-C2-C3-N4 118°; C2-C3-N4-C5 166°; C3-N4-C5-S6 -3°; N4-C5-N7-B8 -180°; C5-N7-B8-O9 0°, 0.58
- 3: C1-C2-C3-N4 -120°; C2-C3-N4-C5 -162°; C3-N4-C5-S6 2°; N4-C5-N7-B8 0°; C5-N7-B8-O9 0°; hydrogen bond N4-H···O9 1.96 Å, 21.37
- 4: C1-C2-C3-N4 119°; C2-C3-N4-C5 171°; C3-N4-C5-S6 -5°; N4-C5-N7-B8 30°; C5-N7-B8-O9 178°, 23.79

C=CCNC(=S)NC(=C)C

- 1: C1-C2-C3-N4 122°; C2-C3-N4-C5 85°; C3-N4-C5-S6 6°; N4-C5-N7-C8 -8°; C5-N7-C8-C9 -27°, 0.00
- 2: C1-C2-C3-N4 9°; C2-C3-N4-C5 -168°; C3-N4-C5-S6 7°; N4-C5-N7-C8 -8°; C5-N7-C8-C9 -29°, 2.56
- 3: C1-C2-C3-N4 120°; C2-C3-N4-C5 170°; C3-N4-C5-S6 2°; N4-C5-N7-C8 -3°; C5-N7-C8-C9 -33°, 3.30
- 4: C1-C2-C3-N4 3°; C2-C3-N4-C5 85°; C3-N4-C5-S6 161°; N4-C5-N7-C8 177°; C5-N7-C8-C9 -13°, 13.08

C=CCNC(=S)NC(=O)OC

- 1: C1-C2-C3-N4 122°; C2-C3-N4-C5 87°; C3-N4-C5-S6 2°; N4-C5-N7-C8 2°; C5-N7-C8-O9 -1°; hydrogen bond N4-H···O9 1.89 Å, 0.00
- 2: C1-C2-C3-N4 120°; C2-C3-N4-C5 165°; C3-N4-C5-S6 -2°; N4-C5-N7-C8 -2°; C5-N7-C8-O9 1°; hydrogen bond N4-H···O9 1.89 Å, 1.18
- 3: C1-C2-C3-N4 9°; C2-C3-N4-C5 -160°; C3-N4-C5-S6 2°; N4-C5-N7-C8 0°; C5-N7-C8-O9 0°; hydrogen bond N4-H···O9 1.88 Å, 1.76
- 4: C1-C2-C3-N4 -115°; C2-C3-N4-C5 87°; C3-N4-C5-S6 4°; N4-C5-N7-C8 2°; C5-N7-C8-O9 -1°; hydrogen bond N4-H···O9 1.88 Å, 3.09
- 5: C1-C2-C3-N4 119°; C2-C3-N4-C5 165°; C3-N4-C5-S6 -2°; N4-C5-N7-C8 -2°; C5-N7-C8-O9 -179°, 20.38

C=CCNC(=S)NC(C)C

- 1: C1-C2-C3-N4 3°; C2-C3-N4-C5 82°; C3-N4-C5-S6 167°; N4-C5-N7-C8 -178°; C5-N7-C8-C9 -85°, 0.00
- 2: C1-C2-C3-N4 -131°; C2-C3-N4-C5 78°; C3-N4-C5-S6 164°; N4-C5-N7-C8 -174°; C5-N7-C8-C9 -154°, 0.24
- 3: C1-C2-C3-N4 120°; C2-C3-N4-C5 85°; C3-N4-C5-S6 10°; N4-C5-N7-C8 -172°; C5-N7-C8-C9 -156°, 4.09
- 4: C1-C2-C3-N4 121°; C2-C3-N4-C5 87°; C3-N4-C5-S6 8°; N4-C5-N7-C8 7°; C5-N7-C8-C9 -161°, 5.33
- 5: C1-C2-C3-N4 119°; C2-C3-N4-C5 178°; C3-N4-C5-S6 168°; N4-C5-N7-C8 -175°; C5-N7-C8-C9 -156°, 6.57

C=CCNC(=S)NC(F)F

- 1: C1-C2-C3-N4 2°; C2-C3-N4-C5 81°; C3-N4-C5-S6 169°; N4-C5-N7-C8 -175°; C5-N7-C8-F9 -152°, 0.00
- 2: C1-C2-C3-N4 121°; C2-C3-N4-C5 87°; C3-N4-C5-S6 4°; N4-C5-N7-C8 -173°; C5-N7-C8-F9 -153°, 3.94
- 3: C1-C2-C3-N4 118°; C2-C3-N4-C5 164°; C3-N4-C5-S6 0°; N4-C5-N7-C8 24°; C5-N7-C8-F9 -67°, 4.03
- 4: C1-C2-C3-N4 119°; C2-C3-N4-C5 167°; C3-N4-C5-S6 -4°; N4-C5-N7-C8 174°; C5-N7-C8-F9 152°, 4.63

C=CCNC(=S)NC1CC1

- 1: C1-C2-C3-N4 120°; C2-C3-N4-C5 85°; C3-N4-C5-S6 9°; N4-C5-N7-C8 -10°; C5-N7-C8-C9 80°, 0.00
- 2: C1-C2-C3-N4 121°; C2-C3-N4-C5 92°; C3-N4-C5-S6 4°; N4-C5-N7-C8 14°; C5-N7-C8-C9 -80°, 1.46
- 3: C1-C2-C3-N4 10°; C2-C3-N4-C5 -139°; C3-N4-C5-S6 5°; N4-C5-N7-C8 -13°; C5-N7-C8-C9 150°, 3.31
- 4: C1-C2-C3-N4 -12°; C2-C3-N4-C5 147°; C3-N4-C5-S6 -1°; N4-C5-N7-C8 -9°; C5-N7-C8-C9 145°, 3.54
- 5: C1-C2-C3-N4 -112°; C2-C3-N4-C5 87°; C3-N4-C5-S6 11°; N4-C5-N7-C8 -11°; C5-N7-C8-C9 80°, 5.44